Computed tautomers (gas phase, 298.15 K, from a machine-learned potential, ±2 kJ/mol)

tautomer A	tautomer B	ΔH (A to B) (kJ/mol)	ΔG (A to B) (kJ/mol)
CC(C)(C)C1=C(O)OC(C(=N)O)C1	CC(C)(C)C1CC(C(N)=O)OC1=O	-157.7	-155.8
CC(C)(C)C1CC(C(=N)O)OC1=O	CC(C)(C)C1CC(C(N)=O)OC1=O	-53.9	-55.1
CC(C)(C)C1=C(O)OC(=C(N)O)C1	CC(C)(C)C1CC(C(N)=O)OC1=O	-212.0	-207.9
CC(C)(C)C1=C(O)OC(C(N)=O)C1	CC(C)(C)C1CC(C(N)=O)OC1=O	-105.2	-104.7
C=C(O)Oc1ccc[nH]1	CC(=O)Oc1ccc[nH]1	-112.9	-114.3
C=C(O)OCC(=O)Nc1cccc(C(C)C)c1	CC(=O)OCC(=O)Nc1cccc(C(C)C)c1	-107.4	-109.7
CC(=O)OC=C(O)Nc1cccc(C(C)C)c1	CC(=O)OCC(=O)Nc1cccc(C(C)C)c1	-104.2	-101.7
C=C(O)OCC(O)=Nc1cccc(C(C)C)c1	CC(=O)OCC(=O)Nc1cccc(C(C)C)c1	-157.6	-161.1
CC(=O)OCC(O)=Nc1cccc(C(C)C)c1	CC(=O)OCC(=O)Nc1cccc(C(C)C)c1	-50.9	-50.9
C=CC1CCN(C(=N)O)CC1	C=CC1CCN(C(N)=O)CC1	-61.3	-59.8
CC=CCC(O)=CS	CCC=CC(=O)CS	-28.6	-29.3
CC=CC=C(O)CS	CCC=CC(=O)CS	-22.4	-24.1
CC=CCC(=O)CS	CCC=CC(=O)CS	-5.3	-4.1
CCC=CC(O)=CS	CCC=CC(=O)CS	-29.8	-31.7
C=C(O)N(C)Cc1ccco1	CC(=O)N(C)Cc1ccco1	-99.3	-102.6
C=C(O)COC(O)=C(N)C(C)(C)C	CC(=O)COC(=O)C(N)C(C)(C)C	-148.7	-152.7
CC(O)=COC(=O)C(N)C(C)(C)C	CC(=O)COC(=O)C(N)C(C)(C)C	-37.2	-38.0
CC(O)=COC(O)C(=N)C(C)(C)C	CC(=O)COC(=O)C(N)C(C)(C)C	-127.0	-127.4
CC(=O)COC(O)=C(N)C(C)(C)C	CC(=O)COC(=O)C(N)C(C)(C)C	-108.3	-109.4
O=C(O)C=CC=C(O)OCCc1ccccc1	O=C(O)CC=CC(=O)OCCc1ccccc1	-79.9	-82.9
O=C(C=CC=C(O)O)OCCc1ccccc1	O=C(O)CC=CC(=O)OCCc1ccccc1	-59.9	-67.0
O=C(O)C=CCC(=O)OCCc1ccccc1	O=C(O)CC=CC(=O)OCCc1ccccc1	3.3	-0.1
OC(O)=CCC(F)S	O=C(O)CCC(F)S	-95.0	-98.2
O=C(OCC=C(O)O)OCc1ccccc1	O=C(O)CCOC(=O)OCc1ccccc1	-81.9	-87.0
CC(C)=C1C=Cc2ccc(C3CC3)cc2N1	CC(C)c1ccc2ccc(C3CC3)cc2n1	-63.4	-59.0